Conformers (calculated, gas phase, atoms numbered as in the SMILES, hydrogens last, from a machine-learned potential, ±0.4 kJ/mol)

CC#C[C@H](C=O)/C=C/c1ccc(OC)cc1:

conformer	shape	energy above the lowest (kJ/mol)
1	C3-C4-C5-O6 138°; C3-C4-C7-C8 8°; C7-C8-C9-C10 -10°; C11-C12-O13-C14 -180°	0.00
2	C3-C4-C5-O6 137°; C3-C4-C7-C8 8°; C7-C8-C9-C10 171°; C11-C12-O13-C14 180°	0.59
3	C3-C4-C5-O6 -144°; C3-C4-C7-C8 -4°; C7-C8-C9-C10 -178°; C11-C12-O13-C14 1°	3.92
4	C3-C4-C5-O6 -141°; C3-C4-C7-C8 -8°; C7-C8-C9-C10 -20°; C11-C12-O13-C14 0°	4.28
5	C3-C4-C5-O6 -127°; C3-C4-C7-C8 -115°; C7-C8-C9-C10 -164°; C11-C12-O13-C14 1°	6.84

CC#C[C@H](C=O)/C=C/c1ccco1:

conformer	shape	energy above the lowest (kJ/mol)
1	C3-C4-C5-O6 135°; C3-C4-C7-C8 8°; C7-C8-C9-C10 180°	0.00
2	C3-C4-C5-O6 -138°; C3-C4-C7-C8 -4°; C7-C8-C9-C10 -179°	4.05
3	C3-C4-C5-O6 126°; C3-C4-C7-C8 -132°; C7-C8-C9-C10 -178°	5.42
4	C3-C4-C5-O6 126°; C3-C4-C7-C8 -133°; C7-C8-C9-C10 -178°	5.42
5	C3-C4-C5-O6 137°; C3-C4-C7-C8 8°; C7-C8-C9-C10 -2°	5.56

CC#C/C=C/[C@H](Br)C=O:

conformer	shape	energy above the lowest (kJ/mol)
1	C4-C5-C6-Br7 -118°; C5-C6-C8-O9 -123°	0.00
2	C4-C5-C6-Br7 -110°; C5-C6-C8-O9 0°	0.77
3	C4-C5-C6-Br7 10°; C5-C6-C8-O9 -108°	3.90
4	C4-C5-C6-Br7 -9°; C5-C6-C8-O9 -4°	7.96

CC#C/C=C\[C@H](C=O)C(F)(F)F:

conformer	shape	energy above the lowest (kJ/mol)
1	C4-C5-C6-C7 -126°; C5-C6-C7-O8 8°; C5-C6-C9-F10 -58°	0.00
2	C4-C5-C6-C7 37°; C5-C6-C7-O8 -141°; C5-C6-C9-F10 -50°	6.89
3	C4-C5-C6-C7 32°; C5-C6-C7-O8 77°; C5-C6-C9-F10 64°	8.37

CC#C/C=C/[C@H](C=O)C(F)F:

conformer	shape	energy above the lowest (kJ/mol)
1	C4-C5-C6-C7 -109°; C5-C6-C7-O8 -133°; C5-C6-C9-F10 50°	0.00
2	C4-C5-C6-C7 -115°; C5-C6-C7-O8 145°; C5-C6-C9-F10 60°	2.25
3	C4-C5-C6-C7 -135°; C5-C6-C7-O8 -14°; C5-C6-C9-F10 177°	2.86
4	C4-C5-C6-C7 -29°; C5-C6-C7-O8 102°; C5-C6-C9-F10 180°	6.53
5	C4-C5-C6-C7 -128°; C5-C6-C7-O8 5°; C5-C6-C9-F10 -62°	6.54

CC#C/C=C\[C@H](C=O)C(F)F:

conformer	shape	energy above the lowest (kJ/mol)
1	C4-C5-C6-C7 -81°; C5-C6-C7-O8 -138°; C5-C6-C9-F10 52°	0.00
2	C4-C5-C6-C7 -81°; C5-C6-C7-O8 -141°; C5-C6-C9-F10 -65°	0.01
3	C4-C5-C6-C7 36°; C5-C6-C7-O8 -146°; C5-C6-C9-F10 56°	4.84
4	C4-C5-C6-C7 45°; C5-C6-C7-O8 -136°; C5-C6-C9-F10 -47°	5.18